One bond to hydrogen stretched or pressed: calculated positions (Å) and forces (kcal/mol/Å, ±0.2); atoms in the order of the SMILES, hydrogens last

| molecule | bond | relaxed length (Å) | length (Å) | force on H, away from its neighbour (kcal/mol/Å) | energy above the relaxed shape (kcal/mol) |
| --- | --- | --- | --- | --- | --- |
| COC/C=C\C=C/c1ccc(C(F)(F)F)cc1 | C3–H21 | 1.096 | 1.425 | -96.8 | 21.8 |

COC/C=C\C=C/c1ccc(C(F)(F)F)cc1:

atom x y z Fx Fy Fz
C1 -0.868 -5.778 1.519 0.1 -2.0 1.7
O2 -1.298 -4.610 0.859 11.1 10.2 3.4
C3 -0.625 -3.468 1.344 67.1 -13.8 -18.5
C4 -1.218 -2.266 0.690 8.7 -1.3 -1.9
C5 -0.547 -1.241 0.141 1.0 0.5 0.5
C6 0.897 -1.150 0.003 -0.3 1.0 -1.0
C7 1.593 -0.053 -0.353 -0.3 0.7 -0.1
C8 1.067 1.302 -0.562 0.0 0.2 0.2
C9 1.609 2.095 -1.578 0.3 -0.8 0.0
C10 1.145 3.382 -1.808 -0.1 0.7 -0.4
C11 0.140 3.903 -1.004 -0.3 -0.1 0.3
C12 -0.396 5.283 -1.237 -0.3 0.0 0.6
F13 -0.460 5.986 -0.098 0.0 0.0 -0.1
F14 0.353 5.982 -2.093 0.2 0.1 -0.3
F15 -1.640 5.253 -1.736 0.1 -0.1 -0.1
C16 -0.396 3.141 0.031 0.4 -0.5 -0.5
C17 0.067 1.852 0.250 -0.1 0.6 -0.1
H18 -1.075 -5.722 2.592 0.3 0.0 -0.3
H19 -1.416 -6.611 1.091 -0.7 -0.2 -0.3
H20 0.205 -5.942 1.378 -0.4 1.4 -0.6
H21 0.774 -3.579 1.098 -94.7 5.9 19.3
H22 -0.757 -3.398 2.433 8.7 -1.9 -2.1
H23 -2.300 -2.241 0.692 -0.4 -1.2 0.1
H24 -1.128 -0.421 -0.263 -0.1 -0.1 0.0
H25 1.463 -2.061 0.145 -0.3 0.8 -0.5
H26 2.657 -0.169 -0.524 -0.1 0.0 -0.2
H27 2.396 1.690 -2.201 -0.1 0.1 0.2
H28 1.566 3.980 -2.603 -0.1 -0.2 0.3
H29 -1.161 3.559 0.669 0.0 0.1 0.1
H30 -0.327 1.276 1.074 0.1 0.1 0.0